Calculated reaction energies (gas phase, 298.15 K, ±3 kJ/mol)

reaction	type	heat of reaction (kJ/mol)
CC(=O)CCC(=O)O + hydrogen, [H][H] ⇌ CC(O)CCC(=O)O	hydrogenation of the C=O bond	-56
CC(=O)CCC(=O)O + chlorine, ClCl ⇌ CC(=O)C(Cl)CC(=O)O + hydrogen chloride, Cl	chlorination of a saturated carbon	-113
C#CCOP(=O)(OC)OC + water, O ⇌ C#CCOP(=O)(O)OC + methanol, CO	hydrolysis of the phosphate	12
C#CCOP(=O)(OC)OC + water, O ⇌ hydroxymethylacetylene, C#CCO + COP(=O)(O)OC	hydrolysis of the phosphate	5
CC(C)C(CCN)CCC(=O)O + methanol, CO ⇌ COC(=O)CCC(CCN)C(C)C + water, O	esterification with methanol	-21
CC(C)C(CCN)CCC(=O)O + methane, C ⇌ ethane, CC + CCC(CCN)CCC(=O)O	exchange of groups with methane	13